## Electron affinities of radicals (computed, gas phase, 298.15 K, from a machine-learned potential, ±0.5 kcal/mol)

radical,anion,electron affinity (kcal/mol)
N[CH]C(=O)OCCC(=O)O,N[CH-]C(=O)OCCC(=O)O,27.6
[CH2]C(=O)NCC#CCOC(C)=O,[CH2-]C(=O)NCC#CCOC(C)=O,39.3
NCC(=O)OC[CH]C(=O)O,NCC(=O)OC[CH-]C(=O)O,54.8
[CH2]C(=O)OCC#CCNC(C)=O,[CH2-]C(=O)OCC#CCNC(C)=O,55.3
CC(=O)[N]CC#CCOC(C)=O,CC(=O)[N-]CC#CCOC(C)=O,69.5
NCC(=O)OCCC([O])=O,NCC(=O)OCCC(=O)[O-],84.8